Calculated reaction enthalpies from bond strengths (isolated molecules, 298.15 K, bond dissociation enthalpies in kJ/mol, from a machine-learned potential, ±2 kJ/mol)

N#CCC=NCCO + chloromethane (CCl) → CCN=CCC#N + OCCl: ΔH -8.4 kJ/mol
  broken: C-C in N#CCC=NCCO 320.3, C-Cl in chloromethane (CCl) 349.7
  formed: C-C in CCN=CCC#N 330.3, C-Cl in OCCl 348.1